## Reaction thermochemistry (computed, gas phase, 298.15 K, ±0.8 kcal/mol)

{"reaction": "CCc1cc2c(n1C(C)(C)C)OCC2 + C = CC + CCc1cc2c(n1C(C)C)OCC2", "delta_h_kcal_per_mol": -0.3, "gibbs_energy_of_reaction_kcal_per_mol": -2.2}
{"reaction": "CCc1cc2c(n1C(C)(C)C)OCC2 + O[N+](=O)[O-] = CCc1c([N+](=O)[O-])c2c(n1C(C)(C)C)OCC2 + O", "delta_h_kcal_per_mol": -33.6, "gibbs_energy_of_reaction_kcal_per_mol": -31.7}
{"reaction": "CCc1cc2c(n1C(C)(C)C)OCC2 + C = CC + Cc1cc2c(n1C(C)(C)C)OCC2", "delta_h_kcal_per_mol": 1.9, "gibbs_energy_of_reaction_kcal_per_mol": 0.9}
{"reaction": "CCc1cc2c(n1C(C)(C)C)OCC2 + ClCl = CC(C)(C)n1c(CCCl)cc2c1OCC2 + Cl", "delta_h_kcal_per_mol": -29.7, "gibbs_energy_of_reaction_kcal_per_mol": -29.0}
{"reaction": "C[Si](C)(C)C(O)C=CC(N)=O + Cl = C[Si](C)(C)C(O)C(Cl)CC(N)=O", "delta_h_kcal_per_mol": -14.8, "gibbs_energy_of_reaction_kcal_per_mol": -2.4}
{"reaction": "C[Si](C)(C)C(O)C=CC(N)=O + Br = C[Si](C)(C)C(O)C(Br)CC(N)=O", "delta_h_kcal_per_mol": -16.7, "gibbs_energy_of_reaction_kcal_per_mol": -4.1}
{"reaction": "C[Si](C)(C)C(O)C=CC(N)=O + ClCl = C[Si](C)(CCl)C(O)C=CC(N)=O + Cl", "delta_h_kcal_per_mol": -25.1, "gibbs_energy_of_reaction_kcal_per_mol": -23.6}
{"reaction": "C[Si](C)(C)C(O)C=CC(N)=O + [H][H] = C[Si](C)(C)C(O)CCC(N)=O", "delta_h_kcal_per_mol": -27.3, "gibbs_energy_of_reaction_kcal_per_mol": -17.9}